## Calculated geometry (isolated molecules, Å, at the energy minimum)

24
C7H15PS
H -1.15 -0.00 -2.52
C -2.04 0.42 -0.48
H -2.77 1.79 2.14
C -1.18 -0.36 -1.50
C 2.53 -0.54 0.63
H -1.95 0.65 3.24
H 2.83 0.40 0.17
P 1.28 -1.43 -0.38
H -3.02 0.02 -0.23
C 0.06 -0.08 -0.61
C 2.10 -1.35 -2.02
H 2.11 -0.33 1.61
C -1.86 1.60 2.71
H -2.13 1.47 -0.76
H 2.96 -2.01 -2.03
H -1.42 -1.43 -1.50
C -0.91 0.23 0.55
S -0.43 1.59 1.62
H 3.41 -1.17 0.76
H 1.41 -1.70 -2.79
H 2.42 -0.34 -2.26
H -1.07 -0.67 1.16
H -1.72 2.40 3.43
H 0.56 0.84 -0.94
SMILES: CS[C@H]1CC[C@@H]1P(C)C

26
C11H12N2O
C 0.90 -2.04 -2.79
H 1.15 -4.05 -1.98
C -0.54 0.18 2.50
H 0.49 0.91 -3.02
H -0.35 2.23 4.44
H -2.05 1.90 4.13
C 1.15 -3.52 -2.93
C -0.25 1.50 0.10
H -0.14 2.85 -1.53
C 0.29 0.82 -1.97
C -1.13 2.31 3.69
H -1.30 3.37 3.49
C -0.61 2.24 1.24
N -0.05 1.91 -1.19
H 2.11 -3.67 -3.42
C 0.30 -0.29 -1.18
H -0.03 -1.62 1.46
H 0.55 -2.30 -0.80
C -0.19 -0.55 1.38
H 0.38 -3.94 -3.57
O 0.97 -1.28 -3.74
C -0.75 1.57 2.44
N 0.59 -1.62 -1.53
H -0.77 3.31 1.18
C -0.04 0.11 0.15
H -0.66 -0.33 3.44
SMILES: CC(=O)Nc1c[nH]c2cc(C)ccc12

29
C9H18O2
H -1.65 1.86 2.10
H 1.68 -1.61 1.59
C -1.49 1.35 -0.57
O -1.24 -3.16 -0.78
H 1.13 -1.59 -2.04
C -0.86 1.16 1.83
C -0.34 1.46 0.43
H -0.28 -0.56 -2.07
H -1.93 0.35 -0.57
C 0.20 2.89 0.41
H 1.02 3.01 1.11
H 0.56 3.15 -0.59
H -0.58 3.60 0.68
H 1.29 0.86 -0.84
C 0.82 0.51 0.08
H 1.57 0.63 0.87
H -0.06 1.25 2.57
O 1.49 -3.19 0.26
H -0.89 -2.86 -2.73
C -0.71 -2.56 -1.68
H -1.15 1.58 -1.58
H 2.55 -1.50 0.05
H 0.59 -3.46 0.45
H -1.28 0.15 1.90
C 0.47 -0.97 -0.07
H -2.28 2.05 -0.32
C 0.20 -1.37 -1.51
C 1.61 -1.81 0.51
H -0.43 -1.20 0.51
SMILES: CC(C)(C)C[C@H](CO)CC=O

27
C12H10N2O2S
N -0.40 -0.86 0.63
C 1.21 3.52 -0.81
C -1.58 -1.53 0.70
C 1.84 0.87 -0.22
C 0.50 1.26 -0.29
H -2.30 -4.18 -0.42
C -0.58 0.31 -0.07
H -2.36 1.12 -1.07
H 3.89 1.48 -0.38
O -2.95 -3.21 2.10
C 3.60 4.06 -0.95
H -0.51 -4.12 -0.23
C -2.54 -0.82 0.01
H 0.41 -1.11 1.18
C -1.47 -4.27 0.27
C 2.86 1.79 -0.43
C -1.91 0.34 -0.47
H -1.49 -5.23 0.78
C 0.20 2.60 -0.58
H -0.83 2.92 -0.62
H -3.57 -1.11 -0.11
S -1.65 -3.05 1.54
N 4.45 4.83 -1.14
C 2.55 3.11 -0.73
H 0.98 4.55 -1.03
H 2.10 -0.16 -0.02
O -0.47 -3.09 2.36
SMILES: CS(=O)(=O)c1ccc(-c2ccc(C#N)cc2)[nH]1

30
C9H19NO
H 1.90 2.72 -0.22
N -0.35 -2.13 -1.40
C -0.04 -0.70 -1.54
H -0.58 -0.24 -2.37
H 2.12 1.15 -0.99
O -1.87 -1.86 1.28
H -1.63 2.21 0.87
H 1.22 -1.11 0.71
C 1.62 1.66 -0.17
C -0.54 2.27 0.92
C 0.05 -3.09 1.96
H 2.00 1.26 0.77
H -1.34 -2.25 -1.25
C 0.22 -0.74 0.94
H -0.66 -3.79 2.37
H 1.03 -0.62 -1.75
H -1.45 2.06 -1.69
H 0.14 1.83 -2.43
H -0.20 3.28 -1.49
H 0.74 -2.76 2.74
H 0.31 -0.11 1.83
C -0.35 0.05 -0.24
H -0.26 3.32 0.89
H -1.44 0.05 -0.12
H -0.23 1.87 1.88
C 0.10 1.53 -0.26
H -0.11 -2.62 -2.25
H 0.64 -3.56 1.17
C -0.66 -1.90 1.37
C -0.38 2.21 -1.55
SMILES: CC(=O)C[C@H](CN)C(C)(C)C

26
C7H16O2S
H 0.55 -0.80 -1.16
C -1.70 0.50 -2.47
H -3.08 1.07 1.13
S -2.25 -0.40 -1.02
C -1.49 0.09 1.53
H 2.93 1.25 0.91
H -0.69 1.18 -0.13
H -1.96 -0.89 1.70
H -2.41 0.28 -3.26
C -0.92 0.14 0.11
H 3.54 -1.18 0.96
C 0.28 -0.78 -0.09
H -0.67 0.19 2.24
O -2.38 1.15 1.79
H 2.34 -2.41 0.57
C 1.99 1.03 0.40
H 1.26 1.77 0.72
H -1.72 1.56 -2.24
H 2.93 -1.32 -0.68
H -0.01 -1.80 0.17
C 2.65 -1.38 0.37
H 1.32 -0.47 1.76
O -3.51 0.28 -0.57
C 1.54 -0.39 0.69
H -0.71 0.17 -2.76
H 2.15 1.17 -0.67
SMILES: CC(C)C[C@H](CO)[S@](C)=O